## Reaction energies, computed (gas phase, 298.15 K, machine-learned potential, ±0.6 kcal/mol)

reaction	ΔH (kcal/mol)	Gibbs energy of reaction (kcal/mol)
C#Cc1cccc(N)c1 + methane, C = acetylene, C#C + Cc1cccc(N)c1	8.2	7.5
C#Cc1cccc(N)c1 + nitric acid, O[N+](=O)[O-] = C#Cc1cc(N)cc([N+](=O)[O-])c1 + water, O	-30.2	-28.8
C#Cc1cccc(N)c1 + nitric acid, O[N+](=O)[O-] = C#Cc1cccc(N)c1[N+](=O)[O-] + water, O	-26.7	-25.0
C#Cc1cccc(N)c1 + chlorine, ClCl = C#Cc1cc(N)cc(Cl)c1 + hydrogen chloride, Cl	-29.2	-28.8
C#Cc1cccc(N)c1 + hydrogen, [H][H] = C=Cc1cccc(N)c1	-40.7	-32.0
C#Cc1cccc(N)c1 + chlorine, ClCl = C#Cc1cccc(N)c1Cl + hydrogen chloride, Cl	-29.4	-28.7
O=C1C=CC=CC1O + water, O = OC1C=CC=CC1(O)O	-1.9	9.7
O=C1C=CC=CC1O + hydrogen cyanide, C#N = N#CC1(O)C=CC=CC1O	-5.5	5.7
O=C1C=CC=CC1O + hydrogen chloride, Cl = O=C1CC(Cl)C=CC1O	-8.4	2.0
O=C1C=CC=CC1O = O=C1C=CC=CC1=O + hydrogen, [H][H]	21.4	12.6
O=C1C=CC=CC1O + bromine, BrBr = O=C1C=CC(Br)C(Br)C1O	-25.7	-14.2
O=C1C=CC=CC1O + hydrogen, [H][H] = O=C1CCC=CC1O	-23.6	-15.1
O=C1C=CC=CC1O + chlorine, ClCl = O=C1C=CC=CC1(O)Cl + hydrogen chloride, Cl	-32.3	-31.6
O=C1C=CC=CC1O + methanol, CO = COC1(O)C=CC=CC1O	-5.9	7.1
CC#CC=CC#N + hydrogen, [H][H] = CC=CC=CC#N	-42.3	-32.5
CC#CC=CC#N + chlorine, ClCl = N#CC=CC#CCCl + hydrogen chloride, Cl	-23.0	-22.1
CC#CC=CC#N + hydrogen chloride, Cl = CC#CCC(Cl)C#N	-5.7	4.8
CC#CC=CC#N + methane, C = acrylonitrile, C=CC#N + CC#CC	6.6	5.8
CC#CC=CC#N + hydrogen chloride, Cl = CC#CC(Cl)CC#N	-8.0	2.6
CC#CC=CC#N + hydrogen bromide, Br = CC#CC(Br)CC#N	-10.4	0.2
CC#CC=CC#N + water, O = CC#CC=CC(N)=O	-18.2	-7.9
CC#CC=CC#N + bromine, BrBr = CC#CC(Br)C(Br)C#N	-15.7	-4.5
COC(=O)NCCO = C=CNC(=O)OC + water, O	6.3	-5.0
COC(=O)NCCO + water, O = COC(=O)O + ethanolamine, NCCO	8.0	6.9
COC(=O)NCCO = COC(=O)NCC=O + hydrogen, [H][H]	18.4	9.2
COC(=O)NCCO + water, O = methanol, CO + O=C(O)NCCO	4.3	3.3
COC(=O)NCCO + methane, C = CCNC(=O)OC + methanol, CO	7.0	4.2
COC(=O)NCCO + chlorine, ClCl = COC(=O)NC(Cl)CO + hydrogen chloride, Cl	-31.3	-30.6
COC(=O)NCCO + chlorine, ClCl = O=C(NCCO)OCCl + hydrogen chloride, Cl	-26.4	-26.1
COC(=O)NCCO + methane, C = ethanol, CCO + CNC(=O)OC	6.0	2.7
3-isopropenylpyridine, C=C(C)c1cccnc1 + nitric acid, O[N+](=O)[O-] = C=C(C)c1ccc([N+](=O)[O-])nc1 + water, O	-29.0	-27.8
3-isopropenylpyridine, C=C(C)c1cccnc1 + 1,3-butadiene, C=CC=C = CC1(c2cccnc2)CC=CCC1	-36.8	-21.3
3-isopropenylpyridine, C=C(C)c1cccnc1 + water, O = CC(C)(O)c1cccnc1	-10.6	1.0
3-isopropenylpyridine, C=C(C)c1cccnc1 + methane, C = 3-vinylpyridine, C=Cc1cccnc1 + ethane, CC	4.9	3.8
3-isopropenylpyridine, C=C(C)c1cccnc1 + hydrogen chloride, Cl = CC(CCl)c1cccnc1	-11.6	-1.1
3-isopropenylpyridine, C=C(C)c1cccnc1 + hydrogen bromide, Br = CC(C)(Br)c1cccnc1	-15.7	-4.4
3-isopropenylpyridine, C=C(C)c1cccnc1 + hydrogen bromide, Br = CC(CBr)c1cccnc1	-13.8	-3.2
3-isopropenylpyridine, C=C(C)c1cccnc1 + chlorine, ClCl = C=C(C)c1cncc(Cl)c1 + hydrogen chloride, Cl	-28.7	-28.2
NCNc1nn[nH]n1 + chlorine, ClCl = NC(Cl)Nc1nn[nH]n1 + hydrogen chloride, Cl	-32.9	-32.2
COC(=O)C(O)C1CC1 + chlorine, ClCl = COC(=O)C(O)C1(Cl)CC1 + hydrogen chloride, Cl	-28.6	-27.9
COC(=O)C(O)C1CC1 + hydrogen, [H][H] = COC(=O)C(O)C(C)C	-38.1	-30.1
COC(=O)C(O)C1CC1 = COC(=O)C=C1CC1 + water, O	19.3	7.6
COC(=O)C(O)C1CC1 + chlorine, ClCl = COC(=O)C(O)C1CC1Cl + hydrogen chloride, Cl	-27.0	-26.7
COC(=O)C(O)C1CC1 + water, O = methanol, CO + O=C(O)C(O)C1CC1	5.3	4.1
COC(=O)C(O)C1CC1 + methane, C = methylcyclopropane, CC1CC1 + COC(=O)CO	6.5	4.2
COC(=O)C(O)C1CC1 = COC(=O)C(=O)C1CC1 + hydrogen, [H][H]	19.1	10.1
COC(=O)C(O)C1CC1 + methane, C = CC(O)C1CC1 + methyl formate, COC=O	8.2	6.1
CC#CCC(=O)O + hydrogen, [H][H] = CC=CCC(=O)O	-40.5	-30.9
CC#CCC(=O)O + methane, C = propyne, C#CC + propionic acid, CCC(=O)O	2.8	2.5
CC#CCC(=O)O + chlorine, ClCl = CC#CC(Cl)C(=O)O + hydrogen chloride, Cl	-22.2	-21.8
CC#CCC(=O)O + methylamine, CN = CC#CCC(=O)NC + water, O	-9.6	-9.0
CC#CCC(=O)O + methanol, CO = CC#CCC(=O)OC + water, O	-4.9	-3.7
CC#CCC(=O)O + chlorine, ClCl = O=C(O)CC#CCCl + hydrogen chloride, Cl	-23.9	-23.1
CC#CCC(=O)O + methane, C = carboxymethylacetylene, C#CCC(=O)O + ethane, CC	7.3	7.5
CC#CCC(=O)O = CC#CC + carbon dioxide, O=C=O	-10.0	-19.3
CN(C)CC(C)(C)CN + chlorine, ClCl = CN(CCl)CC(C)(C)CN + hydrogen chloride, Cl	-34.4	-33.8
CN(C)CC(C)(C)CN + methane, C = methylamine, CN + CN(C)CC(C)(C)C	5.0	2.9
CN(C)CC(C)(C)CN + chlorine, ClCl = CN(C)CC(C)(C)C(N)Cl + hydrogen chloride, Cl	-35.8	-34.7
O=[N+]([O-])COCC1CC1 + methane, C = methylcyclopropane, CC1CC1 + COC[N+](=O)[O-]	8.0	5.2
O=[N+]([O-])COCC1CC1 + chlorine, ClCl = O=[N+]([O-])COCC1(Cl)CC1 + hydrogen chloride, Cl	-29.2	-28.3
O=[N+]([O-])COCC1CC1 + hydrogen, [H][H] = CC(C)COC[N+](=O)[O-]	-38.4	-30.9
O=[N+]([O-])COCC1CC1 + hydrogen, [H][H] = CCCCOC[N+](=O)[O-]	-36.5	-28.9
O=[N+]([O-])COCC1CC1 + chlorine, ClCl = O=[N+]([O-])C(Cl)OCC1CC1 + hydrogen chloride, Cl	-26.3	-25.9
O=[N+]([O-])COCC1CC1 + 3 hydrogen, [H][H] = NCOCC1CC1 + 2 water, O	-107.5	-105.0
C=CCSCOC + hydrogen chloride, Cl = COCSCC(C)Cl	-16.5	-5.9
C=CCSCOC + methane, C = propene, C=CC + COCSC	4.1	1.7
C=CCSCOC + bromine, BrBr = COCSCC(Br)CBr	-27.8	-16.1
C=CCSCOC + water, O = COCSCCCO	-7.1	4.1
C=CCSCOC + water, O = COCSCC(C)O	-13.1	-1.7
C=CCSCOC + hydrogen peroxide, OO = C=CCS(=O)COC + water, O	-48.3	-47.1
C=CCSCOC + hydrogen, [H][H] = CCCSCOC	-29.0	-20.5
C=CCSCOC + chlorine, ClCl = C=CC(Cl)SCOC + hydrogen chloride, Cl	-27.4	-27.0